**Geometry, computed (gas phase, Å, at the energy minimum)**

CC(=O)N[C@H]1CC[C@H](F)[C@@H]1S(N)(=O)=O, C7H13FN2O3S:

Rotational constants (GHz): 0.832, 0.598, 0.427

27
CC(=O)N[C@H]1CC[C@H](F)[C@@H]1S(N)(=O)=O C7H13FN2O3S
C -0.1462 0.6986 3.5153
C 0.5028 0.4275 2.1885
O 1.5007 1.0290 1.8180
N -0.0994 -0.5232 1.4204
C 0.2448 -0.6860 0.0328
C 0.1096 -2.1224 -0.4832
C -0.0636 -1.9867 -2.0124
C -0.2024 -0.4908 -2.2951
F 1.0602 0.0202 -2.6220
C -0.6282 0.0938 -0.9616
S -0.5966 1.8762 -0.8383
N 0.9456 2.3453 -0.7386
O -1.1324 2.3683 -2.0644
O -1.2051 2.1802 0.4184
H -0.7416 1.6044 3.4038
H 0.6243 0.8810 4.2578
H -0.7932 -0.1126 3.8418
H -0.9982 -0.8564 1.7248
H 1.2744 -0.3481 -0.0707
H -0.7762 -2.5797 -0.0386
H 0.9663 -2.7292 -0.2022
H -0.9483 -2.5161 -2.3608
H 0.7898 -2.3683 -2.5679
H -0.8641 -0.2339 -3.1165
H -1.6824 -0.1538 -0.8002
H 1.3879 2.0413 0.1276
H 1.4714 2.1414 -1.5765

CC(=O)N[C@H]1CC[C@@H](F)[C@H]1S(N)(=O)=O, C7H13FN2O3S:

Rotational constants (GHz): 0.762, 0.662, 0.468

27
CC(=O)N[C@H]1CC[C@@H](F)[C@H]1S(N)(=O)=O C7H13FN2O3S
C -1.8506 1.3857 -2.4289
C -1.7032 0.8905 -1.0193
O -2.2236 1.4668 -0.0693
N -0.9517 -0.2293 -0.8644
C -0.5423 -0.6778 0.4487
C -0.3016 -2.2097 0.4639
C 1.2093 -2.4247 0.6881
C 1.8347 -1.0874 0.3452
F 1.8561 -0.9676 -1.0460
C 0.8187 -0.1095 0.9158
S 1.1835 1.6191 0.6312
N 0.0452 2.4504 1.4262
O 2.4233 1.8552 1.2976
O 1.0172 1.9004 -0.7558
H -2.8637 1.7487 -2.5726
H -1.6197 0.6211 -3.1666
H -1.1593 2.2182 -2.5542
H -0.3543 -0.4829 -1.6344
H -1.3337 -0.3768 1.1290
H -0.6229 -2.6266 -0.4878
H -0.8930 -2.6875 1.2414
H 1.4257 -2.6558 1.7310
H 1.6265 -3.2184 0.0732
H 2.8491 -0.9334 0.7027
H 0.8764 -0.2086 2.0031
H 0.1525 2.4438 2.4283
H -0.8987 2.2961 1.0740